One bond to hydrogen stretched or pressed: computed positions (Å) and forces (kcal/mol/Å, ±0.2); atoms in the order of the SMILES, hydrogens last

| molecule | bond | relaxed length (Å) | length (Å) | force on H, away from its neighbour (kcal/mol/Å) | energy above the relaxed shape (kcal/mol) |
| --- | --- | --- | --- | --- | --- |
| CC[C@H]1C[C@@H]1/C=C\C(F)(F)F | C5–H20 | 1.079 | 1.403 | -109.5 | 23.9 |
| C=C[C@H](Br)S/C=C/SC | C6–H14 | 1.084 | 1.410 | -105.7 | 23.4 |
| CC(=O)N(C)Cc1ccc(C#N)cc1 | C9–H24 | 1.080 | 1.188 | -64.7 | 3.9 |
| CC(=O)C(=C=O)CCC(=O)O | C1–H12 | 1.084 | 1.192 | -62.8 | 3.7 |
| OB(O)OCc1ccco1 | C5–H14 | 1.088 | 1.306 | -90.4 | 12.1 |
| C=CCCOCC1CC1 | C4–H16 | 1.097 | 0.966 | 140.4 | 8.1 |

# CC[C@H]1C[C@@H]1/C=C\C(F)(F)F

atom x y z Fx Fy Fz
C1 2.262 1.295 0.569 -0.6 -0.1 -0.5
C2 1.041 1.988 -0.020 0.6 1.1 0.1
C3 -0.244 1.353 0.437 3.2 -2.3 -4.4
C4 -1.468 1.408 -0.414 1.1 -2.0 -3.7
C5 -0.714 0.100 -0.273 51.8 -22.5 -73.8
C6 -1.317 -0.971 0.523 4.0 -3.4 -5.7
C7 -1.150 -2.285 0.359 -0.4 -0.7 0.6
C8 -0.291 -2.877 -0.709 0.7 1.2 -1.0
F9 -0.269 -4.211 -0.614 -0.2 -0.2 0.2
F10 0.984 -2.459 -0.642 0.0 -1.7 0.5
F11 -0.719 -2.578 -1.946 -0.2 -1.5 0.0
H12 2.280 0.243 0.286 -0.2 -0.2 -0.1
H13 3.185 1.757 0.223 0.1 0.3 0.0
H14 2.248 1.348 1.657 0.1 0.0 0.6
H15 1.039 3.046 0.254 0.2 0.2 0.2
H16 1.082 1.949 -1.111 -0.5 -0.1 0.2
H17 -0.408 1.361 1.507 0.5 -0.8 0.8
H18 -2.432 1.476 0.068 -0.5 -0.5 -0.2
H19 -1.396 1.906 -1.369 0.0 0.6 0.2
H20 0.058 -0.290 -1.378 -60.0 30.9 86.2
H21 -1.961 -0.650 1.336 0.2 1.4 -0.4
H22 -1.636 -3.001 1.004 0.2 0.4 -0.2

# C=C[C@H](Br)S/C=C/SC

atom x y z Fx Fy Fz
C1 -2.813 -3.322 -0.100 -0.1 -1.7 0.1
C2 -2.580 -2.013 -0.077 0.1 2.0 -0.3
C3 -1.250 -1.439 0.262 -0.9 0.1 0.6
Br4 -1.413 -0.395 1.927 0.1 0.0 -0.6
S5 -0.665 -0.438 -1.110 5.4 -2.6 2.6
C6 0.916 0.013 -0.515 49.6 -70.2 31.0
C7 1.346 1.276 -0.609 7.8 -5.8 3.0
S8 3.006 1.719 -0.304 -0.4 0.0 -0.3
C9 2.752 3.390 0.322 0.4 0.2 -0.4
H10 -3.787 -3.711 -0.358 -0.1 0.1 -0.1
H11 -2.038 -4.036 0.143 0.0 0.2 -0.1
H12 -3.359 -1.298 -0.313 0.0 -0.4 0.2
H13 -0.524 -2.212 0.500 0.7 0.6 -0.6
H14 1.754 -1.014 -0.035 -61.1 78.4 -36.0
H15 0.681 2.061 -0.950 -1.1 -1.0 0.5
H16 2.208 3.374 1.261 -0.2 -0.1 0.5
H17 3.739 3.817 0.482 -0.3 -0.1 -0.1
H18 2.220 3.992 -0.411 0.0 0.3 0.0

# CC(=O)N(C)Cc1ccc(C#N)cc1

atom x y z Fx Fy Fz
C1 0.636 0.438 -3.565 -0.4 0.4 0.3
C2 -0.329 0.602 -2.413 0.0 -0.2 -0.1
O3 -0.913 1.660 -2.227 0.2 -0.1 -0.1
N4 -0.529 -0.475 -1.598 -0.2 0.6 0.1
C5 0.235 -1.702 -1.637 0.0 -0.1 0.5
C6 -1.453 -0.336 -0.482 0.3 -0.6 -0.7
C7 -0.744 0.004 0.804 0.2 0.4 1.0
C8 -0.651 -0.921 1.841 -0.4 -1.9 0.8
C9 0.024 -0.609 3.014 4.2 -40.1 44.7
C10 0.617 0.645 3.152 0.6 -0.9 1.9
C11 1.322 0.975 4.357 0.0 -0.1 0.1
N12 1.893 1.239 5.329 -0.1 0.0 -0.2
C13 0.528 1.582 2.118 -0.2 -0.3 0.1
C14 -0.149 1.261 0.953 -0.1 0.3 -0.6
H15 1.656 0.318 -3.203 0.1 -0.1 0.0
H16 0.389 -0.423 -4.182 0.0 -0.1 -0.1
H17 0.578 1.341 -4.162 0.0 0.0 0.0
H18 -0.431 -2.557 -1.761 0.0 -0.1 -0.1
H19 0.942 -1.692 -2.456 0.0 0.0 -0.4
H20 0.791 -1.833 -0.706 0.1 0.0 0.1
H21 -1.992 -1.279 -0.371 0.0 -0.1 0.1
H22 -2.159 0.447 -0.743 0.0 0.2 0.1
H23 -1.113 -1.893 1.733 0.0 0.2 0.0
H24 0.105 -1.399 3.898 -4.3 43.1 -48.0
H25 0.984 2.554 2.239 0.0 -0.3 0.1
H26 -0.229 1.979 0.148 0.0 -0.2 0.2

# CC(=O)C(=C=O)CCC(=O)O

atom x y z Fx Fy Fz
C1 1.173 -1.615 2.173 52.2 -20.8 3.7
C2 1.193 -0.415 1.259 3.1 -1.3 0.4
O3 2.235 0.070 0.857 -0.2 0.7 -0.4
C4 -0.086 0.185 0.862 -0.5 -0.4 0.6
C5 -1.215 -0.402 1.237 -0.6 -0.4 0.2
O6 -2.178 -0.929 1.594 0.5 0.3 -0.2
C7 -0.094 1.415 -0.011 1.3 0.1 -0.2
C8 0.113 1.082 -1.481 0.1 -0.2 0.1
C9 -1.054 0.329 -2.050 -0.3 -0.2 -0.8
O10 -2.087 0.100 -1.474 -0.1 0.0 0.3
O11 -0.830 -0.067 -3.317 0.3 0.2 0.2
H12 2.275 -2.063 2.255 -58.0 23.6 -4.3
H13 0.491 -2.380 1.802 1.5 -1.2 -0.1
H14 0.830 -1.316 3.164 1.8 -0.8 0.3
H15 0.728 2.046 0.326 -0.4 -0.1 -0.2
H16 -1.023 1.964 0.117 -0.6 0.2 0.1
H17 1.019 0.492 -1.622 -0.1 0.1 0.1
H18 0.237 1.989 -2.074 0.1 0.1 -0.1
H19 -1.628 -0.525 -3.607 -0.1 0.0 0.2

# OB(O)OCc1ccco1

atom x y z Fx Fy Fz
O1 -1.923 2.501 -1.382 0.8 -0.4 0.2
B2 -0.839 1.676 -1.279 0.5 0.9 -0.2
O3 0.388 2.192 -0.990 -0.1 0.2 0.0
O4 -0.993 0.336 -1.485 2.8 -6.4 -0.6
C5 0.124 -0.533 -1.324 -19.9 -62.1 -40.2
C6 0.360 -0.878 0.104 -2.8 -2.8 -2.7
C7 -0.427 -1.406 1.076 -0.5 -0.1 0.8
C8 0.383 -1.485 2.253 0.1 0.7 -1.0
C9 1.600 -1.004 1.900 -0.5 -0.4 0.2
O10 1.605 -0.626 0.596 0.7 0.1 -1.5
H11 -2.720 2.012 -1.585 -0.5 -0.1 -0.1
H12 0.357 3.142 -0.875 0.0 -0.3 0.0
H13 1.030 -0.081 -1.725 -1.2 -3.3 -2.8
H14 -0.157 -1.604 -2.016 20.3 74.1 47.6
H15 -1.458 -1.697 0.966 0.5 0.0 -0.1
H16 0.099 -1.850 3.223 -0.1 -0.2 0.4
H17 2.523 -0.870 2.431 0.1 0.1 -0.1

# C=CCCOCC1CC1

atom x y z Fx Fy Fz
C1 1.298 -0.447 -3.686 0.4 -0.1 -0.3
C2 0.537 -0.670 -2.615 -0.6 -0.3 -0.8
C3 -0.807 -0.048 -2.399 2.4 0.2 0.1
C4 -0.859 0.781 -1.129 118.6 -58.2 -13.8
O5 -0.652 -0.077 -0.029 2.3 -3.5 3.1
C6 -0.627 0.629 1.194 -0.7 0.4 -0.8
C7 -0.430 -0.335 2.316 0.0 0.2 0.0
C8 0.249 0.152 3.564 -0.1 -0.5 -0.1
C9 0.963 -0.788 2.633 0.1 -0.2 0.3
H10 2.267 -0.914 -3.797 -0.2 0.2 0.1
H11 0.968 0.207 -4.483 0.0 -0.2 0.2
H12 0.891 -1.327 -1.830 0.1 0.0 0.1
H13 -1.063 0.588 -3.248 0.0 -0.1 -0.1
H14 -1.570 -0.825 -2.322 -0.2 -0.3 0.1
H15 -0.083 1.556 -1.150 2.7 -0.9 -0.7
H16 -1.716 1.220 -1.049 -125.0 62.8 12.0
H17 -1.565 1.186 1.317 0.3 0.0 0.6
H18 0.193 1.360 1.187 -0.1 -0.1 0.0
H19 -1.221 -1.061 2.440 -0.1 -0.1 0.0
H20 -0.095 -0.234 4.511 0.0 0.1 -0.1
H21 0.575 1.182 3.586 0.2 0.2 0.0
H22 1.759 -0.385 2.024 -0.1 -0.1 0.0
H23 1.106 -1.809 2.954 -0.1 0.3 -0.1